# Calculated geometry and vibrations (isolated molecules, Å, at the energy minimum)

## NC[C@@H](C=O)/C=C/C(=O)O, C6H9NO3

Harmonic vibrations (cm^-1): 33, 61, 88, 129, 137, 162, 225, 277, 295, 329, 372, 440, 566, 581, 613, 690, 730, 835, 876, 887, 911, 932, 1009, 1026, 1078, 1127, 1146, 1194, 1197, 1226, 1317, 1326, 1331, 1370, 1396, 1407, 1439, 1505, 1660, 1690, 1774, 1803, 2943, 3005, 3049, 3090, 3168, 3200, 3518, 3604, 3782
Zero-point energy: 398.0 kJ/mol
Entropy at 298.15 K (vibrations below 60 cm^-1 counted as 60): 433.3 J/(mol K)
Rotational constants (GHz): 2.963, 0.541, 0.511

19
NC[C@@H](C=O)/C=C/C(=O)O C6H9NO3
N 0.39 -3.05 -0.05
C 0.67 -1.67 -0.45
C -0.20 -0.71 0.35
C 0.11 -0.78 1.83
O 1.05 -1.37 2.30
C -0.03 0.71 -0.09
C -1.04 1.52 -0.42
C -0.86 2.92 -0.83
O -1.77 3.65 -1.14
O 0.43 3.32 -0.85
H 0.77 -3.69 -0.73
H 0.83 -3.24 0.83
H 0.42 -1.56 -1.50
H 1.72 -1.38 -0.32
H -1.26 -1.00 0.24
H -0.58 -0.21 2.48
H 0.99 1.09 -0.13
H -2.06 1.19 -0.40
H 0.42 4.25 -1.13

## NC[C@@H](C=O)/C=C\C1CC1, C8H13NO

Harmonic vibrations (cm^-1): 29, 57, 101, 113, 153, 200, 229, 262, 304, 315, 356, 481, 536, 596, 745, 770, 771, 799, 830, 870, 878, 921, 930, 959, 972, 1004, 1052, 1056, 1078, 1079, 1128, 1144, 1178, 1200, 1205, 1224, 1257, 1280, 1334, 1344, 1368, 1410, 1432, 1452, 1474, 1505, 1512, 1656, 1700, 1770, 2932, 3006, 3024, 3085, 3135, 3146, 3150, 3179, 3191, 3233, 3246, 3518, 3605
Zero-point energy: 523.2 kJ/mol
Entropy at 298.15 K (vibrations below 60 cm^-1 counted as 60): 431.6 J/(mol K)
Rotational constants (GHz): 2.798, 0.628, 0.561

23
NC[C@@H](C=O)/C=C\C1CC1 C8H13NO
N -3.19 -0.49 1.11
C -2.09 0.32 1.62
C -0.77 -0.10 0.98
C -0.39 -1.52 1.37
O -1.03 -2.23 2.11
C -0.78 0.00 -0.52
C 0.29 0.24 -1.29
C 1.68 0.47 -0.83
C 2.81 -0.10 -1.66
C 2.56 1.37 -1.66
H -4.08 -0.07 1.35
H -3.16 -1.41 1.54
H -1.98 0.26 2.71
H -2.28 1.36 1.35
H 0.03 0.53 1.39
H 0.54 -1.89 0.90
H -1.74 -0.17 -0.98
H 0.15 0.27 -2.36
H 1.84 0.50 0.23
H 3.67 -0.47 -1.13
H 2.53 -0.67 -2.54
H 3.26 2.01 -1.14
H 2.12 1.81 -2.55

## NC[C@@H](C=O)/C=C\CCl, C6H10ClNO

Harmonic vibrations (cm^-1): 20, 47, 98, 137, 165, 203, 266, 281, 312, 331, 484, 498, 563, 689, 744, 804, 814, 873, 911, 937, 963, 1014, 1024, 1056, 1116, 1142, 1192, 1202, 1253, 1280, 1291, 1326, 1358, 1408, 1431, 1434, 1503, 1506, 1656, 1694, 1770, 2962, 3012, 3029, 3086, 3104, 3159, 3174, 3192, 3519, 3606
Zero-point energy: 410.5 kJ/mol
Entropy at 298.15 K (vibrations below 60 cm^-1 counted as 60): 421.3 J/(mol K)
Rotational constants (GHz): 2.485, 0.698, 0.591

19
NC[C@@H](C=O)/C=C\CCl C6H10ClNO
N -0.39 1.44 2.16
C 0.40 1.57 0.94
C 0.44 0.24 0.19
C 1.17 -0.82 0.99
O 1.69 -0.63 2.06
C -0.92 -0.27 -0.17
C -1.26 -0.88 -1.31
C -0.34 -1.12 -2.46
Cl 0.51 -2.69 -2.31
H -0.63 2.36 2.53
H 0.15 0.97 2.87
H 1.43 1.90 1.13
H -0.08 2.31 0.30
H 1.04 0.36 -0.72
H 1.19 -1.82 0.52
H -1.67 -0.14 0.60
H -2.27 -1.26 -1.42
H -0.89 -1.17 -3.40
H 0.43 -0.36 -2.54

## NC/C=C/[C@@H](C=O)B(O)O, C5H10BNO3

Harmonic vibrations (cm^-1): 32, 39, 83, 100, 120, 187, 201, 247, 277, 325, 352, 410, 447, 497, 571, 668, 700, 775, 817, 837, 860, 916, 948, 998, 1020, 1034, 1046, 1104, 1122, 1142, 1169, 1206, 1272, 1304, 1325, 1354, 1376, 1420, 1428, 1462, 1511, 1658, 1706, 1750, 2958, 2994, 3062, 3072, 3137, 3158, 3504, 3593, 3704, 3851
Zero-point energy: 423.8 kJ/mol
Entropy at 298.15 K (vibrations below 60 cm^-1 counted as 60): 443.8 J/(mol K)
Rotational constants (GHz): 2.019, 0.657, 0.542

20
NC/C=C/[C@@H](C=O)B(O)O C5H10BNO3
N 1.01 -1.39 3.11
C 1.00 -0.14 2.34
C 0.84 -0.45 0.89
C -0.13 0.06 0.13
C -0.30 -0.21 -1.35
C -1.66 -0.84 -1.51
O -2.68 -0.21 -1.66
B -0.13 1.16 -2.15
O 1.13 1.54 -2.47
O -1.18 1.95 -2.47
H 1.21 -1.21 4.08
H 0.09 -1.82 3.07
H 1.97 0.33 2.50
H 0.23 0.57 2.65
H 1.56 -1.13 0.46
H -0.86 0.73 0.58
H 0.47 -0.93 -1.64
H -1.70 -1.94 -1.44
H 1.14 2.39 -2.92
H -2.01 1.52 -2.22

## NC/C=C\[C@@H](C=O)B(O)O, C5H10BNO3

Harmonic vibrations (cm^-1): 34, 43, 84, 111, 131, 179, 227, 253, 271, 336, 360, 445, 489, 566, 620, 663, 702, 754, 797, 851, 866, 902, 940, 992, 1014, 1032, 1046, 1078, 1105, 1129, 1180, 1222, 1263, 1294, 1315, 1377, 1402, 1419, 1440, 1456, 1531, 1651, 1688, 1744, 2988, 3017, 3062, 3085, 3149, 3175, 3488, 3576, 3679, 3851
Zero-point energy: 425.1 kJ/mol
Entropy at 298.15 K (vibrations below 60 cm^-1 counted as 60): 437.7 J/(mol K)
Rotational constants (GHz): 1.879, 0.855, 0.679

20
NC/C=C\[C@@H](C=O)B(O)O C5H10BNO3
N -0.12 2.42 -0.86
C 1.17 1.72 -0.88
C 1.01 0.32 -1.40
C 0.31 -0.64 -0.78
C -0.41 -0.47 0.54
C -1.88 -0.44 0.20
O -2.62 -1.39 0.26
B 0.01 -1.63 1.54
O 1.20 -1.50 2.19
O -0.76 -2.74 1.74
H 0.02 3.38 -0.57
H -0.49 2.46 -1.80
H 1.93 2.23 -1.48
H 1.54 1.69 0.15
H 1.48 0.07 -2.35
H 0.22 -1.61 -1.25
H -0.15 0.51 0.94
H -2.25 0.53 -0.18
H 1.38 -2.26 2.75
H -1.59 -2.65 1.25

## NC/C=C/[C@@H](C=O)CC(=O)O, C7H11NO3

Harmonic vibrations (cm^-1): 33, 41, 66, 76, 94, 120, 165, 220, 260, 287, 301, 366, 410, 489, 498, 534, 633, 660, 712, 813, 856, 873, 892, 933, 953, 1003, 1022, 1047, 1110, 1141, 1145, 1166, 1189, 1222, 1233, 1294, 1313, 1326, 1355, 1366, 1407, 1426, 1437, 1460, 1512, 1659, 1717, 1779, 1817, 2946, 2995, 3062, 3066, 3067, 3121, 3131, 3153, 3506, 3596, 3772
Zero-point energy: 471.6 kJ/mol
Entropy at 298.15 K (vibrations below 60 cm^-1 counted as 60): 467.1 J/(mol K)
Rotational constants (GHz): 2.409, 0.439, 0.407

22
NC/C=C/[C@@H](C=O)CC(=O)O C7H11NO3
N 3.85 0.96 -0.54
C 3.04 -0.23 -0.28
C 1.69 0.19 0.23
C 0.54 -0.18 -0.33
C -0.81 0.25 0.16
C -1.41 1.19 -0.87
O -2.33 0.90 -1.59
C -1.74 -0.93 0.41
C -3.03 -0.50 1.03
O -3.25 0.58 1.52
O -3.95 -1.49 1.02
H 3.46 1.48 -1.32
H 4.79 0.69 -0.81
H 2.91 -0.88 -1.15
H 3.55 -0.81 0.49
H 1.69 0.84 1.10
H 0.55 -0.81 -1.21
H -0.69 0.83 1.08
H -0.90 2.17 -0.95
H -1.26 -1.65 1.08
H -1.96 -1.46 -0.52
H -4.73 -1.14 1.45